**Bond lengths and angles of C[S@@](=O)N(C(=O)O)C(F)(F)F (calculated, isolated molecules, atoms numbered as in the SMILES, hydrogens last)**

bond    length (Å)
C1-S2   1.790
S2=O3   1.477
S2-N4   1.719
N4-C5   1.433
C5=O6   1.191
C5-O7   1.325
N4-C8   1.429
C8-F9   1.332
C8-F10  1.317
C8-F11  1.333

angle      value (degrees)
C1-S2-O3   105.5
C1-S2-N4   98.4
O3-S2-N4   105.1
S2-N4-C5   121.8
S2-N4-C8   118.0
C5-N4-C8   117.1
N4-C5-O6   121.9
N4-C5-O7   113.8
O6-C5-O7   124.4
N4-C8-F9   109.1
N4-C8-F10  111.3
N4-C8-F11  112.4
F9-C8-F10  108.4
F9-C8-F11  107.2